Bonds broken and formed, computed (isolated molecules, 298.15 K, bond dissociation enthalpies in kJ/mol, ±2 kJ/mol)

O=CCC(=O)C=CCO + hydrogen peroxide (OO) -> OC=CCO + O=CCC(=O)O: ΔH -308 kJ/mol
  broken: C-C in O=CCC(=O)C=CCO 408, O-O in hydrogen peroxide (OO) 210
  formed: C-O in OC=CCO 468, C-O in O=CCC(=O)O 458

C=C(C)CC(=O)C=CO + methane (C) -> C=C(C)CC(=O)C=COC + hydrogen ([H][H]): ΔH 125 kJ/mol
  broken: O-H in C=C(C)CC(=O)C=CO 395, C-H in methane (C) 438
  formed: O-C in C=C(C)CC(=O)C=COC 273, H-H in hydrogen ([H][H]) 435

CC(=O)C=C(N)O + hydrogen sulfide (S) -> methanethiol (CS) + NC(O)=CC=O: ΔH 47 kJ/mol
  broken: C-C in CC(=O)C=C(N)O 376, S-H in hydrogen sulfide (S) 380
  formed: C-S in methanethiol (CS) 311, C-H in NC(O)=CC=O 398